Electron affinities of radicals (computed, gas phase, 298.15 K, from a machine-learned potential, ±0.02 eV):

radical: anion; electron affinity (eV)
[NH]C(=O)c1ccc(O)s1: [NH-]C(=O)c1ccc(O)s1; 3.115
NC(=O)c1ccc([O])s1: NC(=O)c1ccc([O-])s1; 2.628